Computed isomers (gas phase, 298.15 K)

**C11H9N3O (±0.7 kcal/mol)**

| isomer | enthalpy above the lowest of these (kcal/mol) |
| --- | --- |
| ONc1cn(C#Cc2ccccc2)cn1 | 93.9 |
| O=C(Nc1ccccc1)c1cnccn1 | 3.6 |
| c1cnc2c(c1)C[C@H]2Oc1cncnc1 | 52.5 |
| O=C(Nc1cccnc1)c1cccnc1 | 6.7 |
| O=C(Nc1cccnc1)c1ccccn1 | 0.0 |
| O=C(Cc1ccccc1)c1ncncn1 | 17.7 |

**C10H19N5O4SSi (±0.3 kcal/mol)**

| isomer | enthalpy above the lowest of these (kcal/mol) |
| --- | --- |
| C[Si](C)(C)n1cnnc1NC(=O)[C@H]1CCO[C@H]1S(N)(=O)=O | 2.5 |
| C[Si](C)(C)n1cnnc1NC(=O)[C@H]1CCO[C@@H]1S(N)(=O)=O | 0.0 |

**C10H12N2O2 (±0.6 kcal/mol)**

| isomer | enthalpy above the lowest of these (kcal/mol) |
| --- | --- |
| C/C(=C\c1ccc([N+](=O)[O-])cc1)CN | 82.6 |
| CC(=O)N[C@H](O)/C=C/c1ccncc1 | 13.2 |
| CC(=O)NC/C(O)=C/c1ccncc1 | 8.5 |
| NC/C=C/Cc1ccc([N+](=O)[O-])cc1 | 86.5 |
| NC(=O)C/C(O)=C/c1ccc(N)cc1 | 0.0 |

**C15H18F3N5O (±0.3 kcal/mol)**

| isomer | enthalpy above the lowest of these (kcal/mol) |
| --- | --- |
| C#C[C@H]1CC[C@](NC)(C(=O)N(c2cnncc2C)C(F)(F)F)NC1 | 0.0 |
| C#C[C@H]1CC[C@@](NC)(C(=O)N(c2cnncc2C)C(F)(F)F)NC1 | 2.9 |